Conformers, calculated (isolated molecules, atoms numbered as in the SMILES, hydrogens last, from a machine-learned potential, ±0.1 kcal/mol)

**C/N=C(/Cc1cccs1)S(C)(=O)=O**

| conformer | shape | energy above the lowest (kcal/mol) |
| --- | --- | --- |
| 1 | N2-C3-C4-C5 -108°; C3-C4-C5-C6 -107°; N2-C3-S10-C11 83° | 0.00 |
| 2 | N2-C3-C4-C5 109°; C3-C4-C5-C6 108°; N2-C3-S10-C11 -85° | 0.03 |
| 3 | N2-C3-C4-C5 -106°; C3-C4-C5-C6 67°; N2-C3-S10-C11 85° | 0.95 |
| 4 | N2-C3-C4-C5 107°; C3-C4-C5-C6 -28°; N2-C3-S10-C11 -173° | 2.15 |
| 5 | N2-C3-C4-C5 97°; C3-C4-C5-C6 95°; N2-C3-S10-C11 63° | 2.46 |

**CSCC(=O)SCOc1ccccc1**

| conformer | shape | energy above the lowest (kcal/mol) |
| --- | --- | --- |
| 1 | C1-S2-C3-C4 -75°; S2-C3-C4-O5 -77°; C3-C4-S6-C7 -169°; C4-S6-C7-O8 119°; S6-C7-O8-C9 -68° | 0.00 |
| 2 | C1-S2-C3-C4 -68°; S2-C3-C4-O5 88°; C3-C4-S6-C7 172°; C4-S6-C7-O8 -120°; S6-C7-O8-C9 73° | 0.12 |
| 3 | C1-S2-C3-C4 62°; S2-C3-C4-O5 67°; C3-C4-S6-C7 174°; C4-S6-C7-O8 -87°; S6-C7-O8-C9 177° | 3.23 |
| 4 | C1-S2-C3-C4 -70°; S2-C3-C4-O5 85°; C3-C4-S6-C7 177°; C4-S6-C7-O8 -179°; S6-C7-O8-C9 -179° | 3.79 |
| 5 | C1-S2-C3-C4 -67°; S2-C3-C4-O5 -1°; C3-C4-S6-C7 180°; C4-S6-C7-O8 171°; S6-C7-O8-C9 79° | 4.16 |

**CC(=O)CCC(=O)/C=C(\O)[N+](=O)[O-]**

| conformer | shape | energy above the lowest (kcal/mol) |
| --- | --- | --- |
| 1 | C1-C2-C4-C5 -169°; C2-C4-C5-C6 64°; C4-C5-C6-O7 19°; C5-C6-C8-C9 -179°; C8-C9-O10-H22 0°; hydrogen bond O10-H···O7 1.64 Å | 0.00 |
| 2 | C1-C2-C4-C5 -178°; C2-C4-C5-C6 65°; C4-C5-C6-O7 26°; C5-C6-C8-C9 -178°; C8-C9-O10-H22 0°; hydrogen bond O10-H···O7 1.64 Å | 0.05 |
| 3 | C1-C2-C4-C5 -180°; C2-C4-C5-C6 180°; C4-C5-C6-O7 0°; C5-C6-C8-C9 -180°; C8-C9-O10-H22 0°; hydrogen bond O10-H···O7 1.65 Å | 1.24 |
| 4 | C1-C2-C4-C5 -173°; C2-C4-C5-C6 -173°; C4-C5-C6-O7 4°; C5-C6-C8-C9 -179°; C8-C9-O10-H22 0°; hydrogen bond O10-H···O7 1.65 Å | 1.31 |